## Conformers of C#C[C@@H]1C[C@](CO)(CCc2cc(CCO)[nH]n2)[C@H]1S, computed (gas phase, atoms numbered as in the SMILES, hydrogens last, machine-learned potential, ±0.4 kJ/mol)

| conformer | shape | relative energy (kJ/mol) |
| --- | --- | --- |
| 1 | C4-C5-C6-O7 -72°; C5-C6-O7-H26 179°; C4-C5-C8-C9 -178°; C5-C8-C9-C10 65°; C8-C9-C10-C11 54° | 0.00 |
| 2 | C4-C5-C6-O7 -72°; C5-C6-O7-H26 -79°; C4-C5-C8-C9 -165°; C5-C8-C9-C10 -74°; C8-C9-C10-C11 151°; hydrogen bond O7-H···N17 1.99 Å; hydrogen bond N16-H···O15 2.16 Å | 4.77 |
| 3 | C4-C5-C6-O7 -53°; C5-C6-O7-H26 -94°; C4-C5-C8-C9 74°; C5-C8-C9-C10 95°; C8-C9-C10-C11 81°; hydrogen bond O7-H···N17 1.86 Å; hydrogen bond N16-H···O15 2.20 Å | 9.82 |
| 4 | C4-C5-C6-O7 176°; C5-C6-O7-H26 -70°; C4-C5-C8-C9 77°; C5-C8-C9-C10 -59°; C8-C9-C10-C11 118° | 11.72 |
| 5 | C4-C5-C6-O7 47°; C5-C6-O7-H26 74°; C4-C5-C8-C9 77°; C5-C8-C9-C10 -57°; C8-C9-C10-C11 114°; hydrogen bond N16-H···O15 2.19 Å | 13.01 |